# Reaction enthalpies from bond strengths, calculated (isolated molecules, 298.15 K, bond dissociation enthalpies in kJ/mol, ±2 kJ/mol)

O=C(O)C=CC(O)Br + methane (C) → acetic acid (CC(=O)O) + C=CC(O)Br
Broken: C-C in O=C(O)C=CC(O)Br 440.0, C-H in methane (C) 438.0
Formed: C-C in acetic acid (CC(=O)O) 392.3, C-H in C=CC(O)Br 468.9
ΔH = 878.0 - 861.2 = 16.8 kJ/mol

O=CC=CC(O)C(=O)O + hydrogen peroxide (OO) → O=C(O)C(O)O + O=CC=CO
Broken: C-C in O=CC=CC(O)C(=O)O 362.5, O-O in hydrogen peroxide (OO) 209.5
Formed: C-O in O=C(O)C(O)O 348.6, C-O in O=CC=CO 498.0
ΔH = 572.0 - 846.6 = -274.6 kJ/mol

O=CC=CC(O)C(F)F + hydrogen sulfide (S) → O=CC=CS + OCC(F)F
Broken: C-C in O=CC=CC(O)C(F)F 416.2, S-H in hydrogen sulfide (S) 380.5
Formed: C-S in O=CC=CS 374.9, C-H in OCC(F)F 405.7
ΔH = 796.7 - 780.6 = 16.1 kJ/mol